Conformers (calculated, isolated molecules, atoms numbered as in the SMILES, hydrogens last, ±0.1 kcal/mol)

**C=CC[C@@H](C)[C@@H](O/C=C/[C@]1([N+](=O)[O-])CCNCS1)c1nnns1**

conformer	shape	relative energy (kcal/mol)
1	C1-C2-C3-C4 129°; C2-C3-C4-C5 164°; C3-C4-C6-O7 -58°; C4-C6-O7-C8 -157°; C6-O7-C8-C9 -3°; C9 on C10 equatorial; N11 on C10 axial	0.00
2	C1-C2-C3-C4 -120°; C2-C3-C4-C5 66°; C3-C4-C6-O7 174°; C4-C6-O7-C8 -165°; C6-O7-C8-C9 0°; C9 on C10 equatorial; N11 on C10 axial	1.92
3	C1-C2-C3-C4 104°; C2-C3-C4-C5 -60°; C3-C4-C6-O7 169°; C4-C6-O7-C8 -170°; C6-O7-C8-C9 -168°; C9 on C10 equatorial; N11 on C10 axial	2.15
4	C1-C2-C3-C4 112°; C2-C3-C4-C5 169°; C3-C4-C6-O7 169°; C4-C6-O7-C8 -161°; C6-O7-C8-C9 -2°	2.23
5	C1-C2-C3-C4 -116°; C2-C3-C4-C5 68°; C3-C4-C6-O7 52°; C4-C6-O7-C8 57°; C6-O7-C8-C9 162°; C9 on C10 equatorial; N11 on C10 axial	2.58

**C=CC[C@@H](C)[C@@]1(C(C)=O)CN[C@H]2c3cocc3[C@H](NC)N[C@@]21Cl**

conformer	shape	relative energy (kcal/mol)
1	C1-C2-C3-C4 114°; C2-C3-C4-C5 -47°; C3-C4-C6-C7 -60°; C4-C6-C7-C8 116°; C17-C18-N19-C20 -68°	0.00
2	C1-C2-C3-C4 -121°; C2-C3-C4-C5 67°; C3-C4-C6-C7 -53°; C4-C6-C7-C8 122°; C17-C18-N19-C20 175°	1.17
3	C1-C2-C3-C4 106°; C2-C3-C4-C5 -66°; C3-C4-C6-C7 -64°; C4-C6-C7-C8 -52°; C17-C18-N19-C20 67°	1.61
4	C1-C2-C3-C4 127°; C2-C3-C4-C5 165°; C3-C4-C6-C7 -45°; C4-C6-C7-C8 -54°; C17-C18-N19-C20 67°	2.84
5	C1-C2-C3-C4 116°; C2-C3-C4-C5 -47°; C3-C4-C6-C7 -60°; C4-C6-C7-C8 117°; C17-C18-N19-C20 172°	3.82

**C=CC[C@@H](C)[C@@]1(C(C)=O)CN[C@H]2c3cocc3[C@H](NC)N[C@]21Cl**

conformer	shape	relative energy (kcal/mol)
1	C1-C2-C3-C4 114°; C2-C3-C4-C5 70°; C3-C4-C6-C7 177°; C4-C6-C7-C8 116°; C17-C18-N19-C20 60°	0.00
2	C1-C2-C3-C4 12°; C2-C3-C4-C5 73°; C3-C4-C6-C7 176°; C4-C6-C7-C8 119°; C17-C18-N19-C20 77°	0.47
3	C1-C2-C3-C4 110°; C2-C3-C4-C5 -51°; C3-C4-C6-C7 177°; C4-C6-C7-C8 114°; C17-C18-N19-C20 173°	0.57
4	C1-C2-C3-C4 104°; C2-C3-C4-C5 -68°; C3-C4-C6-C7 -94°; C4-C6-C7-C8 118°; C17-C18-N19-C20 76°	2.79
5	C1-C2-C3-C4 -120°; C2-C3-C4-C5 70°; C3-C4-C6-C7 -178°; C4-C6-C7-C8 -64°; C17-C18-N19-C20 72°	3.40